**Geometry and vibrations of O=[N+]([O-])c1c[nH]nc1C[C@@]12CCCC[C@H]1CCNC2, C13H20N4O2, calculated (isolated molecules, Å, at the energy minimum)**

39
C13H20N4O2
C -0.2526 2.8473 2.9107
H 0.1958 1.5808 -1.1608
H -1.3743 -0.1716 1.6198
H 0.2782 -1.3718 2.7291
C -0.4623 -0.3219 -0.3410
C 1.6142 -1.7818 -0.2885
H 0.6849 -3.1295 1.0974
H -2.5342 0.2783 -3.0779
C -1.5657 0.2278 -2.5776
H -0.1478 3.2243 3.9112
H 1.2425 -0.0872 -2.5513
H -0.2774 -2.2880 -1.1093
H -2.3519 0.6856 -0.6148
C 0.6417 -1.0011 -2.5218
O 1.9950 1.4861 3.8268
C 0.3655 -1.3962 -1.0768
C -0.7664 -0.8776 1.0507
H 2.1517 -2.3574 1.7230
H 2.1128 -2.6164 -0.7865
C -0.0675 1.8660 0.9028
N 1.8277 1.5385 2.6123
H 1.2355 -1.7798 -3.0061
N -1.2957 3.1214 2.1143
O 2.6619 1.2194 1.7792
H -1.1962 -1.7535 -3.3248
H 1.3974 0.8087 -0.1463
N 0.4758 -1.1233 1.7692
H -1.3620 -1.7956 0.9204
H -0.4785 -0.4856 -4.3026
N -1.2137 2.5402 0.8975
C 1.2515 -2.1853 1.1341
H -1.1230 1.2215 -2.6768
H -2.3648 -1.0257 -1.0284
C 0.3362 1.0080 -0.2460
C -1.7761 -0.1050 -1.1012
C 0.5676 2.0424 2.1541
H -2.0822 3.7089 2.3186
H 2.3270 -0.9560 -0.2587
C -0.6708 -0.7948 -3.2741

Vibrational wavenumbers, cm⁻¹: 32, 41, 76, 96, 126, 152, 168, 197, 202, 248, 286, 303, 319, 343, 357, 392, 412, 423, 437, 459, 501, 515, 537, 541, 552, 597, 655, 690, 745, 751, 783, 810, 817, 844, 850, 856, 858, 894, 900, 915, 922, 945, 959, 1007, 1013, 1037, 1047, 1056, 1070, 1100, 1112, 1122, 1149, 1160, 1170, 1185, 1198, 1205, 1217, 1225, 1257, 1272, 1294, 1296, 1303, 1323, 1335, 1345, 1363, 1370, 1376, 1379, 1390, 1392, 1406, 1412, 1426, 1434, 1477, 1484, 1487, 1494, 1498, 1500, 1502, 1505, 1512, 1514, 1526, 1569, 1606, 2931, 2932, 2964, 3011, 3016, 3022, 3034, 3039, 3063, 3064, 3070, 3072, 3079, 3082, 3088, 3094, 3166, 3288, 3531, 3682
Zero-point energy: 884 kJ/mol
Entropy at 298.15 K (vibrations below 60 cm^-1 counted as 60): 525.0 J/(mol K)
Rotational constants (GHz): 0.625, 0.321, 0.252